Computed enthalpies of isomers (isolated molecules, 298.15 K)

**C14H23NO4 (±1.2 kJ/mol)**

| isomer | relative enthalpy (kJ/mol) |
| --- | --- |
| O=C(N[C@H]1CCOC1)O[C@H]1CO[C@@H]2CCCCC[C@@H]21 | 0.0 |
| O=C(N[C@H]1CCOC1)O[C@H]1CO[C@@H]2CCCCC[C@H]21 | 1.9 |
| O=C(N[C@H]1CCOC1)O[C@H]1CO[C@H]2CCCCC[C@@H]21 | 2.7 |
| O=C(N[C@H]1CCOC1)O[C@H]1CO[C@H]2CCCCC[C@H]21 | 3.1 |

**C6H12N2O2 (±1.9 kJ/mol)**

| isomer | relative enthalpy (kJ/mol) |
| --- | --- |
| C[C@H](CCC(N)=O)C(N)=O | 0.0 |
| CC/C(=N\CC(N)=O)OC | 128.8 |
| C/N=C(/CN)CCC(=O)O | 146.9 |
| CN(C)C[C@H](C=O)C(N)=O | 158.2 |
| C=CCNC(=O)NCCO | 159.0 |
| CC(=O)N/C=C\N(C)CO | 188.2 |
| N[C@H]1CCCC[C@@H]1[N+](=O)[O-] | 352.7 |
| CC1CCN([N+](=O)[O-])CC1 | 423.9 |

**C9H13NO (±2 kJ/mol)**

| isomer | relative enthalpy (kJ/mol) |
| --- | --- |
| CCNc1cccc(OC)c1 | 0.0 |
| CCc1cccnc1COC | 10.7 |
| C#CC1CCN(C(C)=O)CC1 | 73.7 |
| C=C[C@H](CO)C[C@H](C#N)C=C | 105.1 |
| CC(=O)C/N=C/C=C/C1CC1 | 139.8 |
| CC(=O)NC=C=CC1CCC1 | 141.7 |

**C8H13NO2 (±0.9 kJ/mol)**

| isomer | relative enthalpy (kJ/mol) |
| --- | --- |
| CC(=O)N[C@H]1CC[C@@H](C=O)C1 | 0.0 |
| CC(=O)N[C@H]1CC[C@H](C=O)C1 | 9.0 |